Calculated bond dissociation enthalpies (isolated molecules, 298.15 K, ±0.02 eV)

C=Cc1cccc(C=CCCC)c1

bond: radicals formed; bond dissociation enthalpy (eV)
- C-C: [CH2]C=Cc1cccc(C=C)c1 + ethyl radical, [CH2]C; 3.022
- C-H: C=Cc1cccc(C=C[CH]CC)c1 + hydrogen atom, [H]; 3.478
- C-C: [CH2]CC=Cc1cccc(C=C)c1 + methyl radical, [CH3]; 3.891
- C-H: C=Cc1cccc(C=CC[CH]C)c1 + hydrogen atom, [H]; 4.291
- C-C: [CH]=Cc1cccc(C=C)c1 + [CH2]CC; 4.373
- C-H: [CH2]CCC=Cc1cccc(C=C)c1 + hydrogen atom, [H]; 4.397
- C-H: C=[C]c1cccc(C=CCCC)c1 + hydrogen atom, [H]; 4.473
- C-H: C=Cc1cccc([C]=CCCC)c1 + hydrogen atom, [H]; 4.504
- C-H: C=Cc1cccc(C=[C]CCC)c1 + hydrogen atom, [H]; 4.677
- C-H: [CH]=Cc1cccc(C=CCCC)c1 + hydrogen atom, [H]; 4.809
- C-H: C=Cc1[c]c(C=CCCC)ccc1 + hydrogen atom, [H]; 4.869
- C-H: C=Cc1cc[c]c(C=CCCC)c1 + hydrogen atom, [H]; 4.870
- C-H: C=Cc1[c]ccc(C=CCCC)c1 + hydrogen atom, [H]; 4.877
- C-H: C=Cc1c[c]cc(C=CCCC)c1 + hydrogen atom, [H]; 4.880
- C-C: vinyl radical, [CH]=C + CCCC=Cc1c[c]ccc1; 5.017
- C-C: C=Cc1c[c]ccc1 + [CH]=CCCC; 5.056

C=Cc1cccc(C=CCCN)c1

- C-C: [CH2]C=Cc1cccc(C=C)c1 + [CH2]N; 2.768
- C-H: C=Cc1cccc(C=C[CH]CN)c1 + hydrogen atom, [H]; 3.579
- C-N: [CH2]CC=Cc1cccc(C=C)c1 + amino radical, [NH2]; 3.751
- C-H: C=Cc1cccc(C=CC[CH]N)c1 + hydrogen atom, [H]; 3.974
- N-H: C=Cc1cccc(C=CCC[NH])c1 + hydrogen atom, [H]; 4.357
- C-C: [CH]=Cc1cccc(C=C)c1 + [CH2]CN; 4.418
- C-H: C=[C]c1cccc(C=CCCN)c1 + hydrogen atom, [H]; 4.475
- C-H: C=Cc1cccc([C]=CCCN)c1 + hydrogen atom, [H]; 4.518
- C-H: C=Cc1cccc(C=[C]CCN)c1 + hydrogen atom, [H]; 4.673
- C-H: [CH]=Cc1cccc(C=CCCN)c1 + hydrogen atom, [H]; 4.812
- C-H: C=Cc1cc[c]c(C=CCCN)c1 + hydrogen atom, [H]; 4.868
- C-H: C=Cc1[c]c(C=CCCN)ccc1 + hydrogen atom, [H]; 4.877
- C-H: C=Cc1c[c]cc(C=CCCN)c1 + hydrogen atom, [H]; 4.878
- C-H: C=Cc1[c]ccc(C=CCCN)c1 + hydrogen atom, [H]; 4.880
- C-C: vinyl radical, [CH]=C + NCCC=Cc1c[c]ccc1; 5.019
- C-C: C=Cc1c[c]ccc1 + [CH]=CCCN; 5.063

C=Cc1cccc(C=CCCO)c1

- C-C: [CH2]C=Cc1cccc(C=C)c1 + [CH2]O; 2.972
- C-H: C=Cc1cccc(C=C[CH]CO)c1 + hydrogen atom, [H]; 3.618
- C-H: C=Cc1cccc(C=CC[CH]O)c1 + hydrogen atom, [H]; 4.115
- C-O: [CH2]CC=Cc1cccc(C=C)c1 + hydroxyl radical, [OH]; 4.140
- C-C: [CH]=Cc1cccc(C=C)c1 + [CH2]CO; 4.433
- C-H: C=[C]c1cccc(C=CCCO)c1 + hydrogen atom, [H]; 4.473
- C-H: C=Cc1cccc([C]=CCCO)c1 + hydrogen atom, [H]; 4.519
- O-H: C=Cc1cccc(C=CCC[O])c1 + hydrogen atom, [H]; 4.620
- C-H: C=Cc1cccc(C=[C]CCO)c1 + hydrogen atom, [H]; 4.682
- C-H: [CH]=Cc1cccc(C=CCCO)c1 + hydrogen atom, [H]; 4.809
- C-H: C=Cc1[c]c(C=CCCO)ccc1 + hydrogen atom, [H]; 4.839
- C-H: C=Cc1cc[c]c(C=CCCO)c1 + hydrogen atom, [H]; 4.872
- C-H: C=Cc1c[c]cc(C=CCCO)c1 + hydrogen atom, [H]; 4.880
- C-H: C=Cc1[c]ccc(C=CCCO)c1 + hydrogen atom, [H]; 4.880
- C-C: vinyl radical, [CH]=C + OCCC=Cc1c[c]ccc1; 5.021
- C-C: C=Cc1c[c]ccc1 + [CH]=CCCO; 5.065